# Computed bond strengths (gas phase, 298.15 K, ±2 kJ/mol)

## Brc1cc2cccc(C3CC3)c2[nH]1

bond,radicals formed,bond dissociation enthalpy (kJ/mol)
C-Br,[Br] (bromine atom) + [c]1cc2cccc(C3CC3)c2[nH]1,363
C-C,Brc1cc2ccc[c]c2[nH]1 + [CH]1CC1,478
C-H,Brc1[c]c2cccc(C3CC3)c2[nH]1 + [H] (hydrogen atom),506
C-H,Brc1cc2[c]ccc(C3CC3)c2[nH]1 + [H] (hydrogen atom),475
C-H,Brc1cc2c[c]cc(C3CC3)c2[nH]1 + [H] (hydrogen atom),473
C-H,Brc1cc2cc[c]c(C3CC3)c2[nH]1 + [H] (hydrogen atom),474
C-H,Brc1cc2cccc([C]3CC3)c2[nH]1 + [H] (hydrogen atom),403
C-H,Brc1cc2cccc(C3[CH]C3)c2[nH]1 + [H] (hydrogen atom),456
N-H,BrC1=Cc2cccc(C3CC3)c2[N]1 + [H] (hydrogen atom),372

## Brc1cc2ccccc2[nH]1

bond,radicals formed,bond dissociation enthalpy (kJ/mol)
C-Br,[Br] (bromine atom) + [c]1cc2ccccc2[nH]1,363
C-H,Brc1[c]c2ccccc2[nH]1 + [H] (hydrogen atom),506
C-H,Brc1cc2[c]cccc2[nH]1 + [H] (hydrogen atom),474
C-H,Brc1cc2c[c]ccc2[nH]1 + [H] (hydrogen atom),473
C-H,Brc1cc2cc[c]cc2[nH]1 + [H] (hydrogen atom),473
C-H,Brc1cc2ccc[c]c2[nH]1 + [H] (hydrogen atom),476
N-H,BrC1=Cc2ccccc2[N]1 + [H] (hydrogen atom),376

## Brc1cccc2cc(-c3ccccc3)[nH]c12

bond,radicals formed,bond dissociation enthalpy (kJ/mol)
C-Br,[Br] (bromine atom) + [c]1cccc2cc(-c3ccccc3)[nH]c12,354
C-C,Brc1cccc2c[c][nH]c12 + [c]1ccccc1 (phenyl radical),530
C-H,Brc1[c]ccc2cc(-c3ccccc3)[nH]c12 + [H] (hydrogen atom),478
C-H,Brc1c[c]cc2cc(-c3ccccc3)[nH]c12 + [H] (hydrogen atom),473
C-H,Brc1cc[c]c2cc(-c3ccccc3)[nH]c12 + [H] (hydrogen atom),475
C-H,Brc1cccc2[c]c(-c3ccccc3)[nH]c12 + [H] (hydrogen atom),501
C-H,Brc1cccc2cc(-c3[c]cccc3)[nH]c12 + [H] (hydrogen atom),468
C-H,Brc1cccc2cc(-c3c[c]ccc3)[nH]c12 + [H] (hydrogen atom),472
C-H,Brc1cccc2cc(-c3cc[c]cc3)[nH]c12 + [H] (hydrogen atom),473
N-H,Brc1cccc2c1[N]C(c1ccccc1)=C2 + [H] (hydrogen atom),389

## Brc1cccc2cc(C3CC3)[nH]c12

bond,radicals formed,bond dissociation enthalpy (kJ/mol)
C-Br,[Br] (bromine atom) + [c]1cccc2cc(C3CC3)[nH]c12,353
C-C,Brc1cccc2c[c][nH]c12 + [CH]1CC1,504
C-H,Brc1[c]ccc2cc(C3CC3)[nH]c12 + [H] (hydrogen atom),478
C-H,Brc1c[c]cc2cc(C3CC3)[nH]c12 + [H] (hydrogen atom),472
C-H,Brc1cc[c]c2cc(C3CC3)[nH]c12 + [H] (hydrogen atom),474
C-H,Brc1cccc2[c]c(C3CC3)[nH]c12 + [H] (hydrogen atom),502
C-H,Brc1cccc2cc([C]3CC3)[nH]c12 + [H] (hydrogen atom),399
C-H,Brc1cccc2cc(C3[CH]C3)[nH]c12 + [H] (hydrogen atom),453
N-H,Brc1cccc2c1[N]C(C1CC1)=C2 + [H] (hydrogen atom),383

## Brc1cccc2cc(Cc3ccccc3)[nH]c12

bond,radicals formed,bond dissociation enthalpy (kJ/mol)
C-Br,[Br] (bromine atom) + [c]1cccc2cc(Cc3ccccc3)[nH]c12,354
C-C,Brc1cccc2c[c][nH]c12 + [CH2]c1ccccc1 (benzyl radical),418
C-C,[CH2]c1cc2cccc(Br)c2[nH]1 + [c]1ccccc1 (phenyl radical),371
C-H,Brc1[c]ccc2cc(Cc3ccccc3)[nH]c12 + [H] (hydrogen atom),478
C-H,Brc1c[c]cc2cc(Cc3ccccc3)[nH]c12 + [H] (hydrogen atom),473
C-H,Brc1cc[c]c2cc(Cc3ccccc3)[nH]c12 + [H] (hydrogen atom),475
C-H,Brc1cccc2[c]c(Cc3ccccc3)[nH]c12 + [H] (hydrogen atom),502
C-H,Brc1cccc2cc([CH]c3ccccc3)[nH]c12 + [H] (hydrogen atom),336
C-H,Brc1cccc2cc(Cc3[c]cccc3)[nH]c12 + [H] (hydrogen atom),471
C-H,Brc1cccc2cc(Cc3c[c]ccc3)[nH]c12 + [H] (hydrogen atom),471
C-H,Brc1cccc2cc(Cc3cc[c]cc3)[nH]c12 + [H] (hydrogen atom),473
N-H,Brc1cccc2c1[N]C(Cc1ccccc1)=C2 + [H] (hydrogen atom),393

## C#Cc1cc2cccc(-c3ccccc3)c2[nH]1

bond,radicals formed,bond dissociation enthalpy (kJ/mol)
C-C,[C]#C + [c]1cc2cccc(-c3ccccc3)c2[nH]1,615
C-C,C#Cc1cc2ccc[c]c2[nH]1 + [c]1ccccc1 (phenyl radical),501
C-H,[C]#Cc1cc2cccc(-c3ccccc3)c2[nH]1 + [H] (hydrogen atom),515
C-H,C#Cc1[c]c2cccc(-c3ccccc3)c2[nH]1 + [H] (hydrogen atom),504
C-H,C#Cc1cc2[c]ccc(-c3ccccc3)c2[nH]1 + [H] (hydrogen atom),475
C-H,C#Cc1cc2c[c]cc(-c3ccccc3)c2[nH]1 + [H] (hydrogen atom),473
C-H,C#Cc1cc2cc[c]c(-c3ccccc3)c2[nH]1 + [H] (hydrogen atom),474
C-H,C#Cc1cc2cccc(-c3[c]cccc3)c2[nH]1 + [H] (hydrogen atom),467
C-H,C#Cc1cc2cccc(-c3c[c]ccc3)c2[nH]1 + [H] (hydrogen atom),471
C-H,C#Cc1cc2cccc(-c3cc[c]cc3)c2[nH]1 + [H] (hydrogen atom),473
N-H,C#CC1=Cc2cccc(-c3ccccc3)c2[N]1 + [H] (hydrogen atom),393